Geometry, calculated (isolated molecules, Å, at the energy minimum)

49
C16H27NO3S2
H 1.148 -2.800 0.853
C -1.101 2.148 -0.069
C 1.792 -2.686 1.725
H -2.373 4.391 -2.321
H 0.894 -1.003 -0.699
H -3.205 2.247 -3.313
H -3.251 3.432 -1.143
H -2.010 2.051 0.527
H 0.323 1.218 -2.706
H -3.169 -0.375 -3.340
H 2.412 -4.371 2.914
O -1.043 0.749 2.218
H 1.100 1.440 -1.155
H -1.165 4.285 -0.118
H -3.084 0.815 -1.315
O 0.019 2.191 0.845
H -1.540 0.068 -3.810
H -1.458 2.365 -3.367
N 3.173 -2.768 1.272
H 1.789 2.260 2.555
O 1.722 -1.678 3.847
S -1.564 -1.807 -2.371
C -2.341 3.464 -1.748
C -2.190 0.936 -1.936
H -0.207 3.564 -1.407
C 0.376 0.823 -1.688
C 0.921 -0.605 -1.716
H 3.802 -2.583 2.045
H 0.702 -4.431 2.496
H 3.358 -2.069 0.563
H -1.092 0.051 -0.338
H 0.332 -1.217 2.396
C 1.179 -2.980 4.059
C -0.064 1.387 1.914
S 2.289 0.043 1.914
H 0.328 -1.249 -3.694
C -2.310 2.264 -2.687
C 1.241 1.327 2.656
C 1.514 -3.769 2.787
H 1.630 -3.382 4.961
H 1.973 -0.578 -2.014
C -1.126 3.456 -0.825
C -2.164 -0.206 -2.955
H 0.097 -2.904 4.202
H 0.644 -2.563 -2.570
H 1.071 1.091 3.702
C 1.408 -1.405 2.491
C 0.208 -1.567 -2.656
C -0.986 0.927 -0.981
SMILES: N[C@H]1CCO[C@H]1SCC(=O)O[C@H]1CCC[C@H]2CSCCC[C@H]21

49
C16H27NO3S2
C 0.444 1.479 2.024
H 1.037 -1.492 -3.150
H -0.373 2.980 3.310
O 1.090 1.393 -4.055
H -0.721 3.486 -1.122
H 1.515 -4.013 1.788
C -1.876 1.447 3.020
C 0.295 -0.787 -3.534
H -1.440 0.200 0.692
H -0.640 1.265 -5.187
H -0.305 -1.121 -5.606
S -0.840 1.375 -2.185
H -0.007 1.454 4.099
H 0.738 3.194 -2.113
C 0.761 2.246 -0.193
H 2.175 -2.502 3.462
C 0.629 0.621 -2.971
C -0.428 1.898 3.194
C 1.075 -3.021 1.691
H -2.448 1.697 3.914
C 0.374 -0.030 1.765
C 0.467 -0.595 -5.048
H 0.902 1.304 -6.081
C -1.970 -0.049 2.729
H 1.121 -2.755 0.634
C -1.099 -0.418 1.531
C 1.846 -2.014 2.543
H 1.771 -0.075 3.408
H -1.288 -2.060 -3.694
C 0.038 2.762 -1.403
H 2.749 -1.731 1.995
H 1.481 1.773 2.179
C 1.067 -0.761 2.927
H -1.206 -1.327 -2.241
H -0.869 -1.991 0.071
H -3.007 -0.318 2.513
H -1.677 -0.629 3.607
O -0.052 2.201 0.872
H -2.322 1.998 2.190
N -1.076 -1.184 -3.235
S -0.679 -3.193 2.098
H 1.444 -0.952 -5.369
C 0.395 0.914 -5.204
O 1.906 1.862 -0.194
H 0.335 -1.026 3.689
C -1.313 -1.852 1.061
H -2.384 -2.041 0.965
H 1.424 0.610 -2.229
H 0.940 -0.221 0.848
SMILES: N[C@H]1CCO[C@H]1SCC(=O)O[C@H]1CCC[C@@H]2CSCCC[C@@H]21

22
C5H12BNO3
H 1.119 1.546 1.519
O 1.950 -0.124 0.651
C -0.035 0.965 -0.227
C -0.915 -0.009 0.565
C 1.188 -1.026 1.427
H -1.110 0.432 1.551
H 1.781 -1.935 1.513
H -2.742 0.556 -0.182
H 1.043 -0.613 2.434
H 1.315 0.822 -3.304
B 0.202 0.560 -1.751
H 1.966 1.772 -0.028
H -0.737 -1.982 1.429
H -2.707 -0.984 0.338
N -2.170 -0.280 -0.153
O 1.280 1.103 -2.387
H -0.010 -1.813 -0.173
H -1.380 -0.500 -1.853
O -0.641 -0.249 -2.440
C -0.161 -1.312 0.786
C 1.288 1.123 0.519
H -0.525 1.949 -0.234
SMILES: N[C@H]1CCOC[C@H]1B(O)O

22
C5H12BNO3
C -0.637 0.081 1.376
H -0.161 0.931 -2.350
O -1.307 -1.689 -1.458
C 0.697 -0.230 -0.722
H -1.211 -0.841 1.267
H 1.695 1.060 2.198
H 1.721 -0.217 -1.110
B 0.018 -1.594 -1.163
H 2.542 0.888 0.822
H -1.735 -0.832 -1.320
H 0.275 -3.486 -1.469
C 0.768 -0.131 0.813
H -0.584 0.305 2.445
O -1.390 0.999 -0.747
N 1.607 1.011 1.190
C -0.059 0.978 -1.267
C -1.362 1.211 0.662
H -0.872 2.166 0.867
H -2.401 1.271 0.980
H 0.442 1.911 -0.997
H 1.161 -1.076 1.204
O 0.792 -2.715 -1.224
SMILES: N[C@H]1CCOC[C@@H]1B(O)O